Computed bond lengths and angles of CO[C@@]1([C@H](CN)CO)C[C@@]1(Cl)OC(F)(F)F (gas phase, atoms numbered as in the SMILES, hydrogens last):

| bond | length (Å) |
| --- | --- |
| C1-O2 | 1.417 |
| O2-C3 | 1.395 |
| C3-C4 | 1.522 |
| C4-C5 | 1.530 |
| C5-N6 | 1.471 |
| C4-C7 | 1.530 |
| C7-O8 | 1.412 |
| C3-C9 | 1.522 |
| C9-C10 | 1.487 |
| C10-Cl11 | 1.755 |
| C10-O12 | 1.391 |
| O12-C13 | 1.358 |
| C13-F14 | 1.322 |
| C13-F15 | 1.327 |
| C13-F16 | 1.330 |
| C10-C3 | 1.512 |
| C1-H17 | 1.092 |
| C1-H18 | 1.085 |
| C1-H19 | 1.092 |
| C4-H20 | 1.096 |
| C5-H21 | 1.092 |
| C5-H22 | 1.090 |
| N6-H23 | 1.013 |
| N6-H24 | 1.011 |
| C7-H25 | 1.094 |
| C7-H26 | 1.090 |
| O8-H27 | 0.969 |
| C9-H28 | 1.078 |
| C9-H29 | 1.080 |

| angle | value (degrees) |
| --- | --- |
| C1-O2-C3 | 113.8 |
| O2-C3-C4 | 112.6 |
| O2-C3-C9 | 115.6 |
| O2-C3-C10 | 111.5 |
| C4-C3-C9 | 123.7 |
| C4-C3-C10 | 124.6 |
| C9-C3-C10 | 58.7 |
| C3-C4-C5 | 109.5 |
| C3-C4-C7 | 116.6 |
| C5-C4-C7 | 112.6 |
| C4-C5-N6 | 110.5 |
| C4-C7-O8 | 111.4 |
| C3-C9-C10 | 60.3 |
| C9-C10-Cl11 | 119.0 |